Bond strengths (calculated, isolated molecules, 298.15 K, ±0.02 eV):

c1cnc2oncc2c1:

bond,radicals formed,bond dissociation enthalpy (eV)
C-H,[c]1ccc2cnoc2n1 + [H],4.712
C-H,[c]1ccnc2oncc12 + [H],4.904
C-H,[c]1cnc2oncc2c1 + [H],4.976
C-H,[c]1noc2ncccc12 + [H],5.024

c1cnc2onnc2n1:

bond,radicals formed,bond dissociation enthalpy (eV)
C-H,[c]1cnc2nnoc2n1 + [H],4.737
C-H,[c]1cnc2onnc2n1 + [H],4.777

c1cnc2sccc2n1:

bond,radicals formed,bond dissociation enthalpy (eV)
C-H,[c]1cnc2sccc2n1 + [H],4.677
C-H,[c]1cnc2ccsc2n1 + [H],4.701
C-H,[c]1cc2nccnc2s1 + [H],5.053
C-H,[c]1csc2nccnc12 + [H],5.064